# Calculated conformers (gas phase, atoms numbered as in the SMILES, hydrogens last, ±0.4 kJ/mol)

## CC(=O)Nc1ccnc(N)n1

conformer	shape	energy above the lowest (kJ/mol)
1	C1-C2-N4-C5 -178°; C2-N4-C5-C6 0°; N8-C9-N10-H18 163°	0.0
2	C1-C2-N4-C5 -1°; C2-N4-C5-C6 179°; N8-C9-N10-H18 164°	12.1
3	C1-C2-N4-C5 0°; C2-N4-C5-C6 1°; N8-C9-N10-H18 -16°	15.5
4	C1-C2-N4-C5 179°; C2-N4-C5-C6 -179°; N8-C9-N10-H18 16°	31.3

## CP(C)/C=C/OCC(N)=O

conformer	shape	energy above the lowest (kJ/mol)
1	C1-P2-C4-C5 130°; C4-C5-O6-C7 0°; C5-O6-C7-C8 179°; O6-C7-C8-N9 0°; C7-C8-N9-H21 -180°	0.0
2	C1-P2-C4-C5 130°; C4-C5-O6-C7 -4°; C5-O6-C7-C8 76°; O6-C7-C8-N9 25°; C7-C8-N9-H21 -11°	1.3

## CP(C)/C=C\OCC(N)=O

conformer	shape	energy above the lowest (kJ/mol)
1	C1-P2-C4-C5 78°; C4-C5-O6-C7 146°; C5-O6-C7-C8 -86°; O6-C7-C8-N9 -10°; C7-C8-N9-H21 2°	0.0
2	C1-P2-C4-C5 78°; C4-C5-O6-C7 174°; C5-O6-C7-C8 -162°; O6-C7-C8-N9 10°; C7-C8-N9-H21 180°	7.4
3	C1-P2-C4-C5 161°; C4-C5-O6-C7 -172°; C5-O6-C7-C8 83°; O6-C7-C8-N9 6°; C7-C8-N9-H21 2°	8.8

## CC(C)(C)[C@@H]1N[C@H]1c1ccc(C#N)cc1

conformer	shape	energy above the lowest (kJ/mol)
1	C1-C2-C5-N6 45°; N6-C7-C8-C9 -143°	0.0
2	C1-C2-C5-N6 45°; N6-C7-C8-C9 116°	5.8

## C1CCc2nc(S[C@@H]3CNC[C@@H]4CCN[C@@H]43)nnc2C1

conformer	shape	energy above the lowest (kJ/mol)
1	N5-C6-S7-C8 -179°; C6-S7-C8-C9 -156°; S7 on C8 equatorial; C13 on C12 equatorial; N15 on C16 axial	0.0
2	N5-C6-S7-C8 178°; C6-S7-C8-C9 -79°; S7 on C8 equatorial; C13 on C12 equatorial; N15 on C16 axial	0.5
3	N5-C6-S7-C8 5°; C6-S7-C8-C9 -157°; S7 on C8 equatorial; C13 on C12 equatorial; N15 on C16 axial	3.5
4	N5-C6-S7-C8 -1°; C6-S7-C8-C9 -81°; S7 on C8 equatorial; C13 on C12 equatorial; N15 on C16 axial	3.5
5	N5-C6-S7-C8 -2°; C6-S7-C8-C9 -80°	16.1

## C[Si](C)(C)c1[nH]nc2ccc(/C(=N/O)OCc3ccccc3)cc12

conformer	shape	energy above the lowest (kJ/mol)
1	C1-Si2-C5-N6 118°; C10-C11-C12-N13 -9°; C12-N13-O14-H37 -176°; C11-C12-O15-C16 123°; C12-O15-C16-C17 -58°	0.0
2	C1-Si2-C5-N6 110°; C10-C11-C12-N13 -14°; C12-N13-O14-H37 -178°; C11-C12-O15-C16 122°; C12-O15-C16-C17 -124°	0.1
3	C1-Si2-C5-N6 -133°; C10-C11-C12-N13 -14°; C12-N13-O14-H37 -178°; C11-C12-O15-C16 124°; C12-O15-C16-C17 -123°	0.1
4	C1-Si2-C5-N6 -1°; C10-C11-C12-N13 -7°; C12-N13-O14-H37 -179°; C11-C12-O15-C16 132°; C12-O15-C16-C17 -140°	0.7